Calculated tautomers (isolated molecules, 298.15 K, ±2 kJ/mol):

| tautomer A | tautomer B | ΔH (A to B) (kJ/mol) | ΔG (A to B) (kJ/mol) |
| --- | --- | --- | --- |
| CC(O)=NC1CCCOC1C#N | CC(=O)NC1CCCOC1C#N | -66.5 | -69.5 |
| C=C(O)NC1CCCOC1C#N | CC(=O)NC1CCCOC1C#N | -108.3 | -112.3 |
| C=C(O)NC1CCCS1 | CC(=O)NC1CCCS1 | -102.5 | -106.3 |
| CC(O)=NC1CCCS1 | CC(=O)NC1CCCS1 | -51.5 | -53.5 |
| CC(O)=NC1CCNCO1 | CC(=O)NC1CCNCO1 | -34.6 | -36.5 |
| C=C(O)NC1CCNCO1 | CC(=O)NC1CCNCO1 | -99.8 | -101.9 |
| CC(O)=NC1CCN=C2Nc3ccccc3N=C2C1 | CC(=O)NC1CCNc2nc3ccccc3nc2C1 | -96.2 | -97.4 |
| CC(O)=NC1C=C2Nc3ccccc3N=C2NCC1 | CC(=O)NC1CCNc2nc3ccccc3nc2C1 | -117.6 | -118.3 |
| C=C(O)NC1C=C2Nc3ccccc3N=C2NCC1 | CC(=O)NC1CCNc2nc3ccccc3nc2C1 | -167.0 | -168.2 |
| CC(=O)NC1C=C2Nc3ccccc3N=C2NCC1 | CC(=O)NC1CCNc2nc3ccccc3nc2C1 | -62.3 | -60.0 |